# Heats of reaction (calculated, gas phase, 298.15 K, machine-learned potential, ±2 kJ/mol)

| reaction | type | ΔH (kJ/mol) | ΔG (kJ/mol) |
| --- | --- | --- | --- |
| COC(C)CSC + ClCl = COC(C)(Cl)CSC + Cl | chlorination of a saturated carbon | -148.0 | -141.7 |
| COC(C)CSC + OO = COC(C)CS(C)=O + O | oxidation of the sulfur atom with hydrogen peroxide | -221.9 | -214.7 |